Reaction thermochemistry (calculated, isolated molecules, 298.15 K, ±0.03 eV):

reaction: heat of reaction (eV)
CN(C)C(Cl)Nc1cccc(C(=O)O)c1 + hydrogen chloride (Cl) = CN(C)CNc1cccc(C(=O)O)c1 + chlorine (ClCl): 1.526
CN(C)CNc1ccccc1 + carbon dioxide (O=C=O) = CN(C)CNc1cccc(C(=O)O)c1: 0.122
CNC(=O)c1cccc(NCN(C)C)c1 + water (O) = CN(C)CNc1cccc(C(=O)O)c1 + methylamine (CN): 0.249
CN(C)CNc1cc(C(=O)O)ccc1[N+](=O)[O-] + water (O) = CN(C)CNc1cccc(C(=O)O)c1 + nitric acid (O[N+](=O)[O-]): 1.360
NCCCC(Br)CN = NCC=CCCN + hydrogen bromide (Br): 0.820
NCC=CCC(N)Cl + hydrogen chloride (Cl) = NCC=CCCN + chlorine (ClCl): 1.570
NCCC(Br)CCN = NCC=CCCN + hydrogen bromide (Br): 0.794
NCCCC(Cl)CN = NCC=CCCN + hydrogen chloride (Cl): 0.688